## Conformers, computed (gas phase, atoms numbered as in the SMILES, hydrogens last, from a machine-learned potential, ±0.4 kJ/mol)

### CO[C@H](O)[C@H]([C@@H]1CC[C@@H]1C#Cc1ncsn1)C(C)(C)C

{"conformer": "1", "shape": "C1-O2-C3-O4 -65°; O2-C3-O4-H25 -75°; O2-C3-C5-C6 25°; C3-C5-C6-C7 161°; C3-C5-C17-C18 55°", "relative_energy_kj_per_mol": 0.00}
{"conformer": "2", "shape": "C1-O2-C3-O4 -65°; O2-C3-O4-H25 -178°; O2-C3-C5-C6 63°; C3-C5-C6-C7 173°; C3-C5-C17-C18 85°", "relative_energy_kj_per_mol": 3.04}
{"conformer": "3", "shape": "C1-O2-C3-O4 -65°; O2-C3-O4-H25 -176°; O2-C3-C5-C6 63°; C3-C5-C6-C7 173°; C3-C5-C17-C18 84°", "relative_energy_kj_per_mol": 3.51}
{"conformer": "4", "shape": "C1-O2-C3-O4 -159°; O2-C3-O4-H25 50°; O2-C3-C5-C6 -163°; C3-C5-C6-C7 165°; C3-C5-C17-C18 -157°", "relative_energy_kj_per_mol": 8.67}
{"conformer": "5", "shape": "C1-O2-C3-O4 -75°; O2-C3-O4-H25 78°; O2-C3-C5-C6 -157°; C3-C5-C6-C7 162°; C3-C5-C17-C18 -39°", "relative_energy_kj_per_mol": 11.69}

### CO[C@H](O)[C@@H]([C@H]1CC[C@H]1C#Cc1ncsn1)C(C)(C)C

{"conformer": "1", "shape": "C1-O2-C3-O4 -70°; O2-C3-O4-H25 -56°; O2-C3-C5-C6 151°; C3-C5-C6-C7 -172°; C3-C5-C17-C18 159°", "relative_energy_kj_per_mol": 0.00}
{"conformer": "2", "shape": "C1-O2-C3-O4 -68°; O2-C3-O4-H25 -62°; O2-C3-C5-C6 55°; C3-C5-C6-C7 -176°; C3-C5-C17-C18 156°", "relative_energy_kj_per_mol": 2.55}
{"conformer": "3", "shape": "C1-O2-C3-O4 -72°; O2-C3-O4-H25 74°; O2-C3-C5-C6 58°; C3-C5-C6-C7 -176°; C3-C5-C17-C18 156°", "relative_energy_kj_per_mol": 7.45}
{"conformer": "4", "shape": "C1-O2-C3-O4 -72°; O2-C3-O4-H25 74°; O2-C3-C5-C6 58°; C3-C5-C6-C7 -177°; C3-C5-C17-C18 38°", "relative_energy_kj_per_mol": 7.59}
{"conformer": "5", "shape": "C1-O2-C3-O4 65°; O2-C3-O4-H25 51°; O2-C3-C5-C6 152°; C3-C5-C6-C7 -178°; C3-C5-C17-C18 -77°", "relative_energy_kj_per_mol": 7.77}

### CO[C@H](O)[C@](CCO)(C(F)(F)F)[C@@]1(C#CN(C)C)CCCNC1

{"conformer": "1", "shape": "C1-O2-C3-O4 -66°; O2-C3-O4-H28 -69°; O2-C3-C5-C6 -76°; C3-C5-C6-C7 29°; C5-C6-C7-O8 76°; C5 on C13 equatorial; C14 on C13 axial", "relative_energy_kj_per_mol": 0.00}
{"conformer": "2", "shape": "C1-O2-C3-O4 -64°; O2-C3-O4-H28 -72°; O2-C3-C5-C6 -66°; C3-C5-C6-C7 -65°; C5-C6-C7-O8 178°", "relative_energy_kj_per_mol": 1.87}
{"conformer": "3", "shape": "C1-O2-C3-O4 -74°; O2-C3-O4-H28 92°; O2-C3-C5-C6 79°; C3-C5-C6-C7 -40°; C5-C6-C7-O8 98°; C5 on C13 equatorial; C14 on C13 axial; hydrogen bond O8-H···O4 1.95 Å", "relative_energy_kj_per_mol": 3.10}
{"conformer": "4", "shape": "C1-O2-C3-O4 -65°; O2-C3-O4-H28 -67°; O2-C3-C5-C6 -174°; C3-C5-C6-C7 -87°; C5-C6-C7-O8 -76°; C5 on C13 equatorial; C14 on C13 axial", "relative_energy_kj_per_mol": 8.08}

### CO[C@H](O)[C@@H](N)c1nc(/N=C(/OC(F)(F)F)c2nnc(F)[nH]2)no1

{"conformer": "1", "shape": "C1-O2-C3-O4 -65°; O2-C3-O4-H29 -161°; O2-C3-C5-N6 177°; C3-C5-N6-H31 80°; C3-C5-C7-N8 -77°; hydrogen bond O4-H···N6 2.23 Å; hydrogen bond N22-H···N23 1.94 Å", "relative_energy_kj_per_mol": 0.00}
{"conformer": "2", "shape": "C1-O2-C3-O4 -72°; O2-C3-O4-H29 -49°; O2-C3-C5-N6 -177°; C3-C5-N6-H31 -49°; C3-C5-C7-N8 -68°; hydrogen bond N22-H···N8 1.83 Å", "relative_energy_kj_per_mol": 2.52}
{"conformer": "3", "shape": "C1-O2-C3-O4 -73°; O2-C3-O4-H29 -63°; O2-C3-C5-N6 -68°; C3-C5-N6-H31 168°; C3-C5-C7-N8 30°; hydrogen bond O4-H···N8 2.14 Å; hydrogen bond N22-H···O2 2.17 Å; hydrogen bond N22-H···N8 2.22 Å", "relative_energy_kj_per_mol": 2.58}
{"conformer": "4", "shape": "C1-O2-C3-O4 -68°; O2-C3-O4-H29 -54°; O2-C3-C5-N6 61°; C3-C5-N6-H31 -53°; C3-C5-C7-N8 -121°; hydrogen bond N22-H···N8 1.84 Å", "relative_energy_kj_per_mol": 3.73}
{"conformer": "5", "shape": "C1-O2-C3-O4 -76°; O2-C3-O4-H29 80°; O2-C3-C5-N6 -54°; C3-C5-N6-H31 52°; C3-C5-C7-N8 -65°; hydrogen bond N22-H···N8 1.86 Å", "relative_energy_kj_per_mol": 5.64}